**Bond lengths and angles of C=C[C@@H](S)O/C=C/C(C)=O, computed (gas phase, atoms numbered as in the SMILES, hydrogens last)**

{"bond": "C1=C2", "length_angstrom": 1.330}
{"bond": "C2-C3", "length_angstrom": 1.494}
{"bond": "C3-S4", "length_angstrom": 1.823}
{"bond": "C3-O5", "length_angstrom": 1.413}
{"bond": "O5-C6", "length_angstrom": 1.343}
{"bond": "C6=C7", "length_angstrom": 1.341}
{"bond": "C7-C8", "length_angstrom": 1.479}
{"bond": "C8-C9", "length_angstrom": 1.507}
{"bond": "C8=O10", "length_angstrom": 1.216}
{"bond": "C1-H11", "length_angstrom": 1.080}
{"bond": "C1-H12", "length_angstrom": 1.079}
{"bond": "C2-H13", "length_angstrom": 1.082}
{"bond": "C3-H14", "length_angstrom": 1.093}
{"bond": "S4-H15", "length_angstrom": 1.338}
{"bond": "C6-H16", "length_angstrom": 1.081}
{"bond": "C7-H17", "length_angstrom": 1.079}
{"bond": "C9-H18", "length_angstrom": 1.085}
{"bond": "C9-H19", "length_angstrom": 1.090}
{"bond": "C9-H20", "length_angstrom": 1.091}

{"angle": "C1-C2-C3", "value_degrees": 124.5}
{"angle": "C2-C3-S4", "value_degrees": 110.5}
{"angle": "C2-C3-O5", "value_degrees": 109.0}
{"angle": "S4-C3-O5", "value_degrees": 113.0}
{"angle": "C3-O5-C6", "value_degrees": 117.9}
{"angle": "O5-C6-C7", "value_degrees": 128.7}
{"angle": "C6-C7-C8", "value_degrees": 118.4}
{"angle": "C7-C8-C9", "value_degrees": 115.6}
{"angle": "C7-C8-O10", "value_degrees": 122.7}
{"angle": "C9-C8-O10", "value_degrees": 121.7}